**Conformers of O=C(O)[C@H](COC(F)(F)F)c1ccccc1, computed (isolated molecules, atoms numbered as in the SMILES, hydrogens last, ±0.1 kcal/mol)**

conformer,shape,ΔE (kcal/mol)
1,O1-C2-O3-H17 1°; O1-C2-C4-C5 36°; C2-C4-C5-O6 66°; C4-C5-O6-C7 -173°; C5-O6-C7-F8 61°,0.00
2,O1-C2-O3-H17 1°; O1-C2-C4-C5 36°; C2-C4-C5-O6 62°; C4-C5-O6-C7 102°; C5-O6-C7-F8 -55°,0.50
3,O1-C2-O3-H17 2°; O1-C2-C4-C5 23°; C2-C4-C5-O6 173°; C4-C5-O6-C7 172°; C5-O6-C7-F8 59°,0.70
4,O1-C2-O3-H17 0°; O1-C2-C4-C5 -139°; C2-C4-C5-O6 59°; C4-C5-O6-C7 -171°; C5-O6-C7-F8 62°,1.22
5,O1-C2-O3-H17 1°; O1-C2-C4-C5 24°; C2-C4-C5-O6 180°; C4-C5-O6-C7 -98°; C5-O6-C7-F8 -64°,1.31